Computed proton affinities (isolated molecules, 298.15 K, from a machine-learned potential, ±0.5 kcal/mol)

N#Cc1ccc(C2CN=NN2)cc1

ion formed: atom; proton affinity (kcal/mol)
[NH+]#Cc1ccc(C2CN=NN2)cc1: N; 193.3

COC(=O)CC=NCN(C)C

COC(=O)CC=NC[NH+](C)C: N; 236.1
COC(=O)CC=[NH+]CN(C)C: N; 233.2

CC(=O)OC(O)C=CC(=O)Oc1ccccc1

CC(=[OH+])OC(O)C=CC(=O)Oc1ccccc1: O; 209.8
CC(=O)OC(O)C=CC(=[OH+])Oc1ccccc1: O; 202.4

C=Cc1ccc2c(S(C)(=O)=O)c[nH]c2c1

C=Cc1ccc2c(S(C)(=O)=[OH+])c[nH]c2c1: O; 205.0

CP(C)C1=CCC1

C[PH+](C)C1=CCC1: P; 229.4

O=C(O)CC1CCC(CCl)C1

OC(=[OH+])CC1CCC(CCl)C1: O; 204.0

C(#Cc1cocn1)c1cccnc1

C(#Cc1cocn1)c1ccc[nH+]c1: N; 223.1
C(#Cc1coc[nH+]1)c1cccnc1: N; 210.8

ONc1ncns1

ONc1nc[nH+]s1: N; 210.8
ONc1[nH+]cns1: N; 210.6
O[NH2+]c1ncns1: N; 186.4